Computed bond dissociation enthalpies of COC(=O)c1ccnc(C(F)(F)F)c1 (gas phase, 298.15 K, ±0.6 kcal/mol)

bond: radicals formed | bond dissociation enthalpy (kcal/mol)
C-O: [CH3] + [O]C(=O)c1ccnc(C(F)(F)F)c1 | 89.9
C-O: C[O] + O=[C]c1ccnc(C(F)(F)F)c1 | 102.4
C-C: CO[C]=O + FC(F)(F)c1c[c]ccn1 | 106.1
C-C: COC(=O)c1c[c]ncc1 + F[C](F)F | 104.2
C-F: COC(=O)c1ccnc([C](F)F)c1 + [F] | 118.8
C-H: [CH2]OC(=O)c1ccnc(C(F)(F)F)c1 + [H] | 99.7
C-H: COC(=O)c1[c]cnc(C(F)(F)F)c1 + [H] | 115.2
C-H: COC(=O)c1c[c]nc(C(F)(F)F)c1 + [H] | 108.8
C-H: COC(=O)c1[c]c(C(F)(F)F)ncc1 + [H] | 115.6